One bond to hydrogen stretched or pressed: calculated positions (Å) and forces (eV/Å, ±0.009); atoms in the order of the SMILES, hydrogens last

molecule	bond	relaxed length (Å)	length (Å)	force on H, away from its neighbour (eV/Å)	energy above the relaxed shape (eV)
CO[C@@H]1CCC=C[C@H]1c1ccc(F)cc1	C3–H19	1.100	1.012	3.484	0.140
CN(C)CC(=O)C[Si](C)(C)C	C11–H30	1.090	1.002	3.739	0.151

## CO[C@@H]1CCC=C[C@H]1c1ccc(F)cc1

atom	x (Å)	y (Å)	z (Å)	Fx (eV/Å)	Fy (eV/Å)	Fz (eV/Å)
C1	0.882	-1.031	-2.682	0.005	0.023	0.024
O2	0.285	0.040	-1.987	0.034	0.106	-0.101
C3	-0.608	-0.384	-0.974	-1.210	2.672	-1.361
C4	-2.001	-0.652	-1.524	-0.023	0.094	-0.012
C5	-2.914	-1.180	-0.424	-0.031	0.022	0.000
C6	-2.790	-0.357	0.826	0.005	-0.026	-0.033
C7	-1.789	0.498	1.040	0.009	0.006	0.025
C8	-0.645	0.716	0.083	-0.033	0.100	-0.033
C9	0.683	0.816	0.796	0.022	-0.032	0.028
C10	0.996	-0.048	1.846	0.004	0.029	-0.024
C11	2.234	0.005	2.477	0.021	0.023	-0.022
C12	3.156	0.938	2.040	-0.037	0.004	-0.016
F13	4.355	1.000	2.645	0.018	-0.003	0.015
C14	2.885	1.813	1.004	0.004	-0.018	0.005
C15	1.642	1.741	0.385	-0.010	-0.026	0.024
H16	1.542	-0.599	-3.430	-0.006	-0.011	0.013
H17	1.469	-1.656	-2.003	0.013	-0.015	-0.009
H18	0.142	-1.657	-3.186	-0.014	-0.012	-0.008
H19	-0.249	-1.227	-0.544	1.251	-2.900	1.472
H20	-1.949	-1.359	-2.352	0.006	-0.011	-0.009
H21	-2.393	0.288	-1.918	-0.014	-0.017	-0.002
H22	-3.951	-1.177	-0.764	0.013	-0.006	0.008
H23	-2.674	-2.224	-0.200	0.004	-0.009	0.007
H24	-3.561	-0.466	1.579	-0.010	0.002	0.011
H25	-1.765	1.074	1.958	-0.001	0.000	-0.012
H26	-0.806	1.657	-0.454	-0.004	0.005	0.007
H27	0.262	-0.769	2.180	-0.011	-0.007	0.004
H28	2.487	-0.657	3.291	0.000	-0.013	0.017
H29	3.634	2.526	0.695	-0.002	0.000	0.000
H30	1.416	2.406	-0.436	-0.003	0.019	-0.023

## CN(C)CC(=O)C[Si](C)(C)C

atom	x (Å)	y (Å)	z (Å)	Fx (eV/Å)	Fy (eV/Å)	Fz (eV/Å)
C1	1.072	-1.998	2.200	0.016	0.011	0.016
N2	1.450	-0.913	1.310	0.035	0.006	0.003
C3	2.889	-0.713	1.351	-0.022	-0.023	-0.004
C4	0.758	0.306	1.680	-0.008	-0.001	-0.014
C5	-0.731	0.311	1.350	0.006	-0.018	-0.022
O6	-1.477	1.007	2.010	-0.018	0.012	0.019
C7	-1.198	-0.462	0.163	-0.015	0.023	0.006
Si8	-1.148	0.572	-1.424	0.060	-0.009	-0.046
C9	-2.338	1.995	-1.258	0.013	-0.003	0.049
C10	0.586	1.205	-1.720	-0.017	0.010	-0.002
C11	-1.646	-0.558	-2.825	3.235	1.344	-0.539
H12	-0.005	-2.157	2.162	-0.015	0.000	-0.002
H13	1.349	-1.789	3.245	-0.005	0.002	-0.011
H14	1.566	-2.915	1.888	0.000	-0.011	-0.002
H15	3.245	-0.447	2.357	0.006	0.007	0.006
H16	3.168	0.084	0.665	0.000	0.005	-0.012
H17	3.392	-1.628	1.042	-0.003	0.003	0.004
H18	1.197	1.135	1.120	-0.001	0.004	0.002
H19	0.853	0.548	2.748	0.003	-0.003	0.011
H20	-2.238	-0.752	0.322	0.010	0.000	0.000
H21	-0.574	-1.339	-0.005	0.005	-0.009	0.001
H22	-2.303	2.641	-2.136	-0.001	0.010	-0.016
H23	-2.098	2.596	-0.380	-0.009	-0.010	-0.015
H24	-3.361	1.638	-1.139	-0.005	0.002	-0.007
H25	0.858	1.987	-1.011	0.005	0.001	-0.004
H26	0.664	1.631	-2.722	0.005	-0.003	0.013
H27	1.316	0.398	-1.637	0.004	0.003	0.006
H28	-0.942	-1.386	-2.927	0.050	0.050	-0.008
H29	-1.665	-0.018	-3.772	0.069	0.034	-0.011
H30	-2.558	-0.945	-2.673	-3.403	-1.436	0.579